**Computed conformers (isolated molecules, atoms numbered as in the SMILES, hydrogens last, machine-learned potential, ±0.4 kJ/mol)**

**COC(=O)c1cncnn1**

conformer	shape	relative energy (kJ/mol)
1	C1-O2-C3-O4 0°; O2-C3-C5-C6 -180°	0.00
2	C1-O2-C3-O4 0°; O2-C3-C5-C6 -1°	6.05
3	C1-O2-C3-O4 168°; O2-C3-C5-C6 150°	31.03

**C#CC[C@H](NC)C(=O)O**

conformer	shape	relative energy (kJ/mol)
1	C2-C3-C4-N5 -60°; C3-C4-N5-C6 156°; C3-C4-C7-O8 -77°; C4-C7-O9-H18 4°; hydrogen bond O9-H···N5 1.92 Å	0.00
2	C2-C3-C4-N5 -56°; C3-C4-N5-C6 -46°; C3-C4-C7-O8 -27°; C4-C7-O9-H18 -6°; hydrogen bond O9-H···N5 1.94 Å	2.06
3	C2-C3-C4-N5 52°; C3-C4-N5-C6 78°; C3-C4-C7-O8 -36°; C4-C7-O9-H18 -4°; hydrogen bond O9-H···N5 1.91 Å	2.39
4	C2-C3-C4-N5 63°; C3-C4-N5-C6 169°; C3-C4-C7-O8 111°; C4-C7-O9-H18 177°	4.86
5	C2-C3-C4-N5 -178°; C3-C4-N5-C6 176°; C3-C4-C7-O8 74°; C4-C7-O9-H18 178°	7.90

**C[C@H]1[C@H](Oc2nnsn2)[C@H]1C(N)=O**

conformer	shape	relative energy (kJ/mol)
1	C2-C3-O4-C5 -151°; C3-O4-C5-N6 178°; C3-C10-C11-N12 -158°; C10-C11-N12-H20 175°	0.00
2	C2-C3-O4-C5 84°; C3-O4-C5-N6 -178°; C3-C10-C11-N12 -161°; C10-C11-N12-H20 -178°	0.26
3	C2-C3-O4-C5 -151°; C3-O4-C5-N6 0°; C3-C10-C11-N12 -51°; C10-C11-N12-H20 -173°; hydrogen bond N12-H···N6 2.24 Å	2.31
4	C2-C3-O4-C5 -150°; C3-O4-C5-N6 -1°; C3-C10-C11-N12 -155°; C10-C11-N12-H20 15°	4.13

**C[C@H]1[C@@H](Oc2nnsn2)[C@H]1C(N)=O**

conformer	shape	relative energy (kJ/mol)
1	C2-C3-O4-C5 -81°; C3-O4-C5-N6 175°; C3-C10-C11-N12 -10°; C10-C11-N12-H20 -179°	0.00
2	C2-C3-O4-C5 142°; C3-O4-C5-N6 -176°; C3-C10-C11-N12 -153°; C10-C11-N12-H20 173°	1.53
3	C2-C3-O4-C5 139°; C3-O4-C5-N6 4°; C3-C10-C11-N12 -150°; C10-C11-N12-H20 17°	2.94
4	C2-C3-O4-C5 -78°; C3-O4-C5-N6 -8°; C3-C10-C11-N12 -5°; C10-C11-N12-H20 -7°	3.58
5	C2-C3-O4-C5 159°; C3-O4-C5-N6 -5°; C3-C10-C11-N12 -82°; C10-C11-N12-H20 177°	5.64

**C[C@H]1[C@@H](Oc2nnsn2)[C@@H]1C(N)=O**

conformer	shape	relative energy (kJ/mol)
1	C2-C3-O4-C5 150°; C3-O4-C5-N6 -180°; C3-C10-C11-N12 141°; C10-C11-N12-H20 -14°	0.00
2	C2-C3-O4-C5 -85°; C3-O4-C5-N6 178°; C3-C10-C11-N12 146°; C10-C11-N12-H20 -8°	0.43
3	C2-C3-O4-C5 140°; C3-O4-C5-N6 -5°; C3-C10-C11-N12 103°; C10-C11-N12-H20 -25°	3.56

**FC(F)COCOCCl**

conformer	shape	relative energy (kJ/mol)
1	F1-C2-C4-O5 68°; C2-C4-O5-C6 -97°; C4-O5-C6-O7 -70°; O5-C6-O7-C8 -64°; C6-O7-C8-Cl9 -73°	0.00
2	F1-C2-C4-O5 -66°; C2-C4-O5-C6 -93°; C4-O5-C6-O7 -71°; O5-C6-O7-C8 -63°; C6-O7-C8-Cl9 -71°	5.51
3	F1-C2-C4-O5 -173°; C2-C4-O5-C6 -173°; C4-O5-C6-O7 -69°; O5-C6-O7-C8 178°; C6-O7-C8-Cl9 -73°	10.31
4	F1-C2-C4-O5 -178°; C2-C4-O5-C6 100°; C4-O5-C6-O7 -68°; O5-C6-O7-C8 175°; C6-O7-C8-Cl9 -74°	10.51
5	F1-C2-C4-O5 -160°; C2-C4-O5-C6 -65°; C4-O5-C6-O7 84°; O5-C6-O7-C8 -155°; C6-O7-C8-Cl9 -69°	11.83